Conformers (calculated, isolated molecules, atoms numbered as in the SMILES, hydrogens last, machine-learned potential, ±0.1 kcal/mol):

Cc1ccc([C@H]2CC[C@@H]2C#N)cc1

conformer: shape, energy above the lowest (kcal/mol)
1: C4-C5-C6-C7 25°, 0.00
2: C4-C5-C6-C7 -24°, 2.04

C=CC/C=C/C(=C)C(C)(C)C

1: C1-C2-C3-C4 11°; C2-C3-C4-C5 -110°; C4-C5-C6-C7 45°; C5-C6-C8-C9 -64°, 0.00
2: C1-C2-C3-C4 -118°; C2-C3-C4-C5 -118°; C4-C5-C6-C7 -42°; C5-C6-C8-C9 -55°, 0.02
3: C1-C2-C3-C4 -118°; C2-C3-C4-C5 -116°; C4-C5-C6-C7 41°; C5-C6-C8-C9 -64°, 0.05
4: C1-C2-C3-C4 10°; C2-C3-C4-C5 -116°; C4-C5-C6-C7 -41°; C5-C6-C8-C9 -176°, 0.17
5: C1-C2-C3-C4 -117°; C2-C3-C4-C5 11°; C4-C5-C6-C7 -43°; C5-C6-C8-C9 -56°, 0.25

C=CC/C=C\C(=C)C(C)(C)C

1: C1-C2-C3-C4 11°; C2-C3-C4-C5 -108°; C4-C5-C6-C7 52°; C5-C6-C8-C9 -179°, 0.00
2: C1-C2-C3-C4 117°; C2-C3-C4-C5 113°; C4-C5-C6-C7 -59°; C5-C6-C8-C9 178°, 0.50
3: C1-C2-C3-C4 12°; C2-C3-C4-C5 -119°; C4-C5-C6-C7 -61°; C5-C6-C8-C9 -60°, 0.57
4: C1-C2-C3-C4 -118°; C2-C3-C4-C5 -119°; C4-C5-C6-C7 -62°; C5-C6-C8-C9 -180°, 0.57
5: C1-C2-C3-C4 120°; C2-C3-C4-C5 -126°; C4-C5-C6-C7 -57°; C5-C6-C8-C9 -179°, 0.78

CC(=O)NCP(C)C

1: C1-C2-N4-C5 180°; C2-N4-C5-P6 -100°; N4-C5-P6-C7 -50°, 0.00
2: C1-C2-N4-C5 177°; C2-N4-C5-P6 -104°; N4-C5-P6-C7 75°, 0.20
3: C1-C2-N4-C5 10°; C2-N4-C5-P6 102°; N4-C5-P6-C7 49°, 2.87
4: C1-C2-N4-C5 9°; C2-N4-C5-P6 -156°; N4-C5-P6-C7 78°, 3.60

NCc1cc(C[C@H](O)OC(F)(F)F)ncn1

1: H17-N1-C2-C3 -162°; N1-C2-C3-C4 16°; C4-C5-C6-C7 129°; C5-C6-C7-O8 65°; C6-C7-O8-H25 -40°; hydrogen bond O8-H···N14 1.93 Å, 0.00
2: H17-N1-C2-C3 63°; N1-C2-C3-C4 -131°; C4-C5-C6-C7 127°; C5-C6-C7-O8 65°; C6-C7-O8-H25 -40°; hydrogen bond O8-H···N14 1.94 Å, 0.28
3: H17-N1-C2-C3 52°; N1-C2-C3-C4 133°; C4-C5-C6-C7 129°; C5-C6-C7-O8 65°; C6-C7-O8-H25 -40°; hydrogen bond O8-H···N14 1.94 Å, 0.38
4: H17-N1-C2-C3 51°; N1-C2-C3-C4 134°; C4-C5-C6-C7 -115°; C5-C6-C7-O8 -176°; C6-C7-O8-H25 172°, 2.20

CC(=O)NN(CCO)C(=O)O

1: C1-C2-N4-N5 160°; C2-N4-N5-C6 103°; N4-N5-C6-C7 -64°; N5-C6-C7-O8 -61°; C6-C7-O8-H20 78°; hydrogen bond O8-H···O3 1.94 Å, 0.00
2: C1-C2-N4-N5 -163°; C2-N4-N5-C6 -104°; N4-N5-C6-C7 96°; N5-C6-C7-O8 -68°; C6-C7-O8-H20 70°; hydrogen bond O8-H···O3 1.87 Å, 0.68
3: C1-C2-N4-N5 169°; C2-N4-N5-C6 100°; N4-N5-C6-C7 -60°; N5-C6-C7-O8 -63°; C6-C7-O8-H20 75°; hydrogen bond O8-H···O3 1.95 Å, 0.94
4: C1-C2-N4-N5 17°; C2-N4-N5-C6 -121°; N4-N5-C6-C7 -66°; N5-C6-C7-O8 -48°; C6-C7-O8-H20 -48°, 3.63
5: C1-C2-N4-N5 174°; C2-N4-N5-C6 -139°; N4-N5-C6-C7 -74°; N5-C6-C7-O8 62°; C6-C7-O8-H20 -171°; hydrogen bond N4-H···O8 2.04 Å; hydrogen bond O11-H···O3 1.71 Å, 3.79